## Vibrations (computed, gas phase, harmonic)

### CC(C)/C=C\C(=O)CCC(=O)O, C9H14O3

Harmonic vibrations (cm^-1): 20, 29, 48, 64, 87, 138, 205, 231, 236, 256, 266, 314, 347, 369, 411, 461, 518, 564, 578, 641, 661, 710, 760, 807, 834, 899, 934, 954, 969, 978, 997, 1015, 1059, 1118, 1140, 1156, 1164, 1198, 1218, 1261, 1271, 1324, 1340, 1343, 1387, 1398, 1418, 1434, 1451, 1456, 1463, 1493, 1498, 1510, 1517, 1669, 1744, 1818, 3028, 3031, 3046, 3068, 3085, 3094, 3101, 3110, 3115, 3124, 3130, 3131, 3169, 3771
Zero-point energy: 137.5 kcal/mol
Entropy at 298.15 K (vibrations below 60 cm^-1 counted as 60): 485.3 J/(mol K)
Rotational constants (GHz): 2.009, 0.409, 0.380

### O=C(CC(=O)N[C@@H]1C[C@H](NCS)S1)Nc1ccnnc1, C11H15N5O2S2

Harmonic vibrations (cm^-1): 6, 19, 23, 38, 56, 62, 74, 80, 107, 122, 146, 176, 200, 228, 242, 278, 312, 325, 332, 366, 388, 406, 450, 464, 502, 525, 543, 551, 588, 627, 654, 672, 684, 752, 755, 763, 772, 795, 810, 839, 878, 897, 919, 931, 946, 965, 969, 993, 1000, 1015, 1054, 1067, 1076, 1113, 1119, 1132, 1147, 1171, 1189, 1198, 1222, 1235, 1265, 1272, 1276, 1303, 1306, 1324, 1336, 1346, 1386, 1390, 1397, 1461, 1484, 1487, 1497, 1504, 1551, 1581, 1622, 1639, 1723, 1765, 2707, 2989, 3057, 3060, 3093, 3100, 3118, 3138, 3140, 3166, 3192, 3260, 3461, 3515, 3626
Zero-point energy: 169.4 kcal/mol
Entropy at 298.15 K (vibrations below 60 cm^-1 counted as 60): 621.5 J/(mol K)
Rotational constants (GHz): 0.881, 0.074, 0.073

### OC(O)(CS)C(F)(F)F, C3H5F3O2S

Harmonic vibrations (cm^-1): 77, 101, 153, 239, 252, 296, 316, 351, 360, 403, 455, 492, 552, 594, 599, 704, 747, 800, 819, 972, 1001, 1130, 1137, 1225, 1237, 1268, 1299, 1301, 1393, 1450, 1479, 2710, 3096, 3163, 3706, 3812
Zero-point energy: 56.7 kcal/mol
Entropy at 298.15 K (vibrations below 60 cm^-1 counted as 60): 396.1 J/(mol K)
Rotational constants (GHz): 2.536, 0.874, 0.853

### CS/C=C/C=C/C=C/[Si](C)(C)C, C10H18SSi

Harmonic vibrations (cm^-1): 20, 33, 43, 55, 100, 107, 142, 152, 162, 167, 173, 175, 184, 194, 210, 233, 257, 295, 323, 358, 374, 478, 530, 625, 676, 700, 701, 738, 743, 745, 786, 789, 826, 853, 862, 865, 889, 892, 938, 975, 987, 998, 1032, 1141, 1160, 1194, 1250, 1286, 1286, 1294, 1307, 1315, 1325, 1341, 1360, 1458, 1460, 1462, 1470, 1470, 1478, 1479, 1492, 1591, 1645, 1664, 3026, 3027, 3028, 3051, 3092, 3107, 3109, 3110, 3112, 3114, 3115, 3125, 3138, 3142, 3145, 3146, 3154, 3156
Zero-point energy: 156.1 kcal/mol
Entropy at 298.15 K (vibrations below 60 cm^-1 counted as 60): 566.9 J/(mol K)
Rotational constants (GHz): 2.463, 0.149, 0.147

### O=C(Cc1cccs1)C(=O)CC1CCC1, C12H14O2S

Harmonic vibrations (cm^-1): 32, 41, 53, 59, 71, 90, 109, 157, 194, 248, 287, 308, 364, 402, 428, 484, 521, 548, 573, 589, 631, 673, 710, 714, 750, 766, 788, 817, 850, 869, 898, 916, 919, 937, 938, 971, 984, 1028, 1060, 1065, 1096, 1116, 1127, 1163, 1198, 1209, 1223, 1258, 1263, 1267, 1276, 1283, 1293, 1300, 1311, 1337, 1391, 1396, 1460, 1465, 1477, 1483, 1491, 1518, 1577, 1757, 1765, 3050, 3054, 3055, 3062, 3068, 3073, 3115, 3120, 3120, 3134, 3137, 3213, 3227, 3255
Zero-point energy: 147.3 kcal/mol
Entropy at 298.15 K (vibrations below 60 cm^-1 counted as 60): 513.7 J/(mol K)
Rotational constants (GHz): 0.672, 0.484, 0.369

### N=C(C[C@@H]1CO1)OCC1CC1, C8H13NO2

Harmonic vibrations (cm^-1): 25, 53, 70, 87, 107, 177, 193, 266, 297, 372, 396, 426, 497, 576, 693, 782, 794, 824, 848, 870, 885, 911, 939, 946, 962, 982, 1033, 1047, 1056, 1079, 1103, 1127, 1134, 1142, 1165, 1178, 1202, 1209, 1226, 1252, 1285, 1290, 1307, 1362, 1419, 1451, 1465, 1472, 1476, 1510, 1523, 1536, 1708, 3051, 3054, 3099, 3103, 3116, 3138, 3146, 3151, 3176, 3212, 3232, 3245, 3527
Zero-point energy: 128.6 kcal/mol
Entropy at 298.15 K (vibrations below 60 cm^-1 counted as 60): 445.3 J/(mol K)
Rotational constants (GHz): 4.346, 0.393, 0.376